Geometry and vibrations of CC(=O)[C@@H]1CN[C@@H]2C[C@](C)(C(=O)N[C@@H]3CCCCN3)CCC[C@H]2C1, C19H33N3O2 (calculated, gas phase, Å, at the energy minimum):

Frequencies (harmonic, cm-1): 17, 26, 36, 46, 58, 80, 86, 104, 126, 132, 143, 173, 201, 209, 223, 229, 242, 248, 272, 280, 307, 318, 341, 349, 362, 369, 379, 398, 429, 443, 458, 461, 480, 498, 502, 527, 556, 589, 600, 612, 619, 694, 741, 762, 802, 822, 826, 846, 853, 868, 872, 881, 894, 901, 910, 917, 950, 958, 961, 970, 979, 994, 1005, 1011, 1027, 1044, 1051, 1076, 1080, 1098, 1102, 1123, 1127, 1134, 1143, 1153, 1158, 1164, 1171, 1173, 1181, 1190, 1207, 1223, 1229, 1251, 1272, 1275, 1283, 1298, 1300, 1304, 1312, 1318, 1321, 1332, 1339, 1344, 1370, 1371, 1373, 1379, 1382, 1386, 1390, 1391, 1396, 1401, 1408, 1410, 1412, 1425, 1427, 1472, 1481, 1484, 1486, 1487, 1490, 1491, 1495, 1497, 1499, 1500, 1504, 1509, 1513, 1515, 1519, 1550, 1711, 1768, 2942, 2974, 2982, 3005, 3012, 3016, 3025, 3025, 3028, 3030, 3031, 3034, 3037, 3040, 3040, 3043, 3056, 3067, 3073, 3081, 3082, 3086, 3087, 3089, 3094, 3096, 3108, 3113, 3141, 3162, 3506, 3523, 3656
Zero-point energy: 14.006 eV
Entropy at 298.15 K (vibrations below 60 cm^-1 counted as 60): 673.3 J/(mol K)
Rotational constants (GHz): 0.574, 0.090, 0.086

57
C19H33N3O2
H -0.4045 -2.6049 -1.2256
H 3.6976 0.3631 -0.9295
H -1.6072 2.9353 -2.8988
N -1.5905 0.9628 -2.1713
H -0.8556 -2.7205 3.5093
H 0.1494 -0.2233 -2.4248
H 0.2442 -2.9815 5.6908
H -2.7152 -1.1161 3.6212
H -1.3751 2.9804 -7.2844
H -0.7549 -1.5522 7.4218
C 1.9849 1.6444 -1.0824
H 1.8429 1.9686 -0.0486
H 1.3274 -1.8740 3.8407
C 2.6197 0.2518 -1.0570
H -0.4325 1.4880 -7.0682
H -0.8274 -0.2854 1.9486
H -1.6038 0.1590 4.1427
H 1.1733 -3.1530 -0.6479
H 1.7295 1.4324 -3.6913
O -0.1635 3.8955 -5.2620
H -0.3324 0.7556 -4.5753
C 0.6629 1.7589 -1.8456
H -1.3501 -0.5121 -0.2589
H -0.4023 -0.1111 6.4679
H -0.3087 0.7527 0.3748
H -2.1221 0.1424 -2.4310
H -2.2754 -2.3879 5.6820
H 2.4849 -0.2534 -2.0174
C 0.4572 -1.9011 5.6790
C 0.9021 2.0510 -3.3331
H -2.5095 1.7749 -3.8539
H 2.7738 -1.4831 0.2203
C -0.3534 -0.0709 -0.3457
N 0.5757 -1.3868 4.3158
C -1.1328 2.1781 -6.5948
C 0.6792 -1.1594 -0.0114
C -0.3466 1.7752 -4.1808
C -1.9717 -1.3379 5.6473
C -0.2472 0.5382 -1.7420
H 0.1039 2.5951 -1.4143
C 2.1204 -0.6183 0.0962
H 2.6819 2.3585 -1.5265
C -0.4987 2.7338 -5.3460
H 1.4104 -1.7484 6.1831
H 1.1927 3.0939 -3.4613
O 1.0092 -2.8124 1.7080
C 0.4143 -1.7999 1.3615
H 1.0729 -2.0048 -1.9841
C 0.6259 -2.2978 -1.0361
C -0.6396 -1.6440 3.5518
C -1.8071 -0.9148 4.1916
H -2.0277 1.6058 -6.3491
H -2.7680 -0.7609 6.1177
N -0.4702 -1.1917 2.1892
C -0.6594 -1.1704 6.4048
C -1.5902 1.9139 -3.2839
H 2.2068 -0.0313 1.0168